**Geometry and vibrations of CC(=O)CC/C(=N\O)S(C)(=O)=O, C6H11NO4S (computed, gas phase, Å, at the energy minimum)**

Frequencies (harmonic, cm-1): 38, 46, 73, 82, 139, 162, 184, 207, 216, 257, 273, 318, 344, 363, 366, 430, 437, 474, 507, 547, 578, 614, 725, 767, 782, 857, 939, 962, 977, 985, 1008, 1031, 1078, 1149, 1178, 1201, 1245, 1267, 1353, 1357, 1360, 1382, 1403, 1415, 1451, 1459, 1463, 1472, 1477, 1487, 1697, 1776, 3043, 3046, 3065, 3070, 3100, 3118, 3144, 3164, 3174, 3200, 3835
Zero-point energy: 468.4 kJ/mol
Entropy at 298.15 K (vibrations below 60 cm^-1 counted as 60): 484.3 J/(mol K)
Rotational constants (GHz): 1.047, 0.735, 0.550

23
C6H11NO4S
O 0.9141 1.5723 -0.2864
C -1.1765 0.0137 -0.1295
C -0.8268 -1.0273 0.8910
C -1.3073 2.6601 -1.0820
C 0.6533 -1.0544 1.2567
O 1.0744 -1.7636 -0.9735
H 0.9741 -0.1308 1.7386
H -1.1123 2.2977 -2.0851
H 3.1192 0.0523 0.2483
H -1.1307 -1.9864 0.4812
N -1.9663 -0.0827 -1.1234
O -0.8225 2.0483 1.4089
H -1.4185 -0.8293 1.7861
H 3.3696 -1.4243 1.1747
H 3.5659 -1.4460 -0.6015
H -2.3686 2.6697 -0.8591
C 3.0007 -1.0316 0.2272
H -3.0373 -1.2844 -2.0381
S -0.4726 1.6359 0.0799
H 0.8269 -1.8542 1.9815
C 1.5389 -1.3300 0.0579
O -2.5306 -1.3483 -1.2248
H -0.8669 3.6434 -0.9286